Computed geometry (gas phase, Å, at the energy minimum):

19
C5H7BN2O3S
H -0.0111 -1.7979 -2.5800
N -0.6690 0.1723 0.1416
N 1.0086 -1.4591 0.5943
H -0.3594 4.4264 1.2061
S -1.2098 -2.3444 -0.6011
C 1.7580 -0.5126 1.1600
B -0.5620 2.5660 0.7132
O -1.7851 2.7222 0.1652
C -0.1617 -1.0434 0.1115
H 0.8844 -2.9795 -1.5567
C 1.3398 0.8112 1.2432
C -0.0816 -2.6911 -1.9628
O -2.4069 -1.7063 -1.1753
H 1.9537 1.5697 1.7048
H -0.5242 -3.5076 -2.5270
C 0.0950 1.1287 0.7156
H -2.1073 1.8749 -0.1689
O 0.1251 3.5999 1.2590
H 2.7136 -0.8292 1.5570
SMILES: C[S@](=O)c1nccc(B(O)O)n1